Computed positions (Å), a relaxed molecule. Atoms in the order of the SMILES, hydrogens last

{"atoms": ["C", "C", "C", "C", "C", "C", "C", "C", "C", "C", "C", "N", "C", "C", "H", "H", "H", "H", "H", "H", "H", "H", "H", "H", "H"],
 "positions": [[0.73, -0.476, 5.048], [1.185, -0.216, 3.962], [1.72, 0.095, 2.64], [0.722, -0.017, 1.518], [-0.555, -0.364, 1.663], [-1.56, -0.478, 0.548], [-1.013, -0.155, -0.813], [-0.437, -1.152, -1.6], [0.095, -0.857, -2.848], [0.058, 0.456, -3.32], [0.604, 0.768, -4.61], [1.046, 1.022, -5.649], [-0.511, 1.464, -2.542], [-1.042, 1.152, -1.298], [0.34, -0.705, 6.008], [2.564, -0.567, 2.435], [2.132, 1.107, 2.653], [1.112, 0.212, 0.534], [-0.926, -0.59, 2.657], [-1.965, -1.493, 0.545], [-2.403, 0.183, 0.768], [-0.407, -2.169, -1.233], [0.533, -1.633, -3.458], [-0.537, 2.477, -2.914], [-1.483, 1.935, -0.694]]}

Bonds of each atom but hydrogen, with their lengths:
C1: C2 1.206, H15 1.061
C2: C1 1.206, C3 1.460
C3: C2 1.460, C4 1.506, H16 1.092, H17 1.093
C4: C3 1.506, C5 1.331, H18 1.083
C5: C4 1.331, C6 1.505, H19 1.085
C6: C5 1.505, C7 1.502, H20 1.093, H21 1.094
C7: C6 1.502, C8 1.395, C14 1.394
C8: C7 1.395, C9 1.388, H22 1.082
C9: C8 1.388, C10 1.396, H23 1.080
C10: C9 1.396, C11 1.435, C13 1.395
C11: C10 1.435, N12 1.157
N12: C11 1.157
C13: C10 1.395, C14 1.388, H24 1.079
C14: C7 1.394, C13 1.388, H25 1.083

Double bond: C4=C5
Triple bonds: C1#C2, C11#N12
Aromatic bonds: C7:C8, C7:C14, C8:C9, C9:C10, C10:C13, C13:C14

C4=C5 E: C3 and C6 on opposite sides

SMILES: C#CC/C=C/Cc1ccc(C#N)cc1